Computed isomers (isolated molecules, 298.15 K)

C6H12O3S (±0.009 eV):

isomer: relative enthalpy (eV)
CS[C@H](O)[C@@H](O)CC(C)=O: 0.031
CS[C@H](O)[C@H](O)CC(C)=O: 0.000

C11H11FO4S (±0.012 eV):

CS(=O)(=O)/C(O)=C\C(=O)Cc1ccc(F)cc1: 0.295
CS(=O)(=O)/C(O)=C/C(=O)Cc1ccc(F)cc1: 0.000

C17H22 (±0.012 eV):

C=C[C@H](C[C@@H](C=C)C1CCC1)c1ccccc1: 0.034
C=C[C@@H](C[C@@H](C=C)C1CCC1)c1ccccc1: 0.000

C14H20N8O2 (±0.04 eV):

CN(c1nncc(NN)n1)[C@H]1CCC[C@H](NC(=O)c2ccon2)C1: 3.449
O=C(Nc1ncc[nH]1)NC1(/C=N/c2nnno2)CCCCCCC1: 2.745
CN[C@H](C(N)=O)C(C)(C)c1n[nH]cc1NC(=O)Nc1ccncn1: 0.000

C13H18O2 (±0.011 eV):

C=C[C@H](OC/C=C\C(C)C)c1ccco1: 0.036
C=C[C@H](OC/C=C/C(C)C)c1ccco1: 0.000

C6H11NOS (±0.018 eV):

N=C(CS)OCC1CC1: 1.109
COCCSCCC#N: 0.813
N#CCCSCCCO: 0.372
NC(=O)CSCC1CC1: 0.210
C=CCCSCC(N)=O: 0.000

C10H18O2 (±0.01 eV):

CC(C)(C)[C@H]1CC[C@H](C(=O)O)C1: 0.013
CC(C)(C)[C@H]1CC[C@@H](C(=O)O)C1: 0.000

C12H13F (±0.02 eV):

Cc1ccc([C@H]2[C@@H]3[C@H](CF)[C@H]23)cc1: 1.997
C#CC[C@H](F)Cc1ccc(C)cc1: 1.345
C=CC[C@H]1C[C@@H]1c1ccc(F)cc1: 1.282
CC#CC[C@H](F)c1ccc(C)cc1: 1.267
Cc1ccc([C@H]2C[C@H]2/C=C\F)cc1: 1.208
Fc1cccc(/C=C/CC2CC2)c1: 1.196
C=C(/C=C/CF)c1ccc(C)cc1: 0.803
C=C(C)C/C=C/c1ccc(F)cc1: 0.801
Fc1ccc([C@@H]2[C@H]3CCC[C@H]32)cc1: 0.536
Fc1ccc([C@H]2C=CCCC2)cc1: 0.157
F[C@H]1CCC=C[C@@H]1c1ccccc1: 0.071
Cc1ccc(C2=CCC[C@H]2F)cc1: 0.000